Bonds broken and formed (calculated, gas phase, 298.15 K, bond dissociation enthalpies in kJ/mol, ±3 kJ/mol):

CS(=O)(=O)CC(=O)C=Cc1ccc(Cl)cc1 + chloromethane (CCl) → CC(=O)CS(C)(=O)=O + ClC=Cc1ccc(Cl)cc1: ΔH 5.9 kJ/mol
  broken: C-C in CS(=O)(=O)CC(=O)C=Cc1ccc(Cl)cc1 419.5, C-Cl in chloromethane (CCl) 349.7
  formed: C-C in CC(=O)CS(C)(=O)=O 368.8, C-Cl in ClC=Cc1ccc(Cl)cc1 394.5